## Computed proton affinities (gas phase, 298.15 K, ±0.5 kcal/mol)

### C#CC1CCN(C(N)=O)C1

ion formed: atom | proton affinity (kcal/mol)
- C#CC1CCN(C(N)=[OH+])C1: O | 220.6

### C#CC1CCN(C)C1

- C#CC1CC[NH+](C)C1: N | 229.8

### C#CC1CCN(C=C)C1

- C#CC1CC[NH+](C=C)C1: N | 222.2

### C#CC1CCN(C=O)C1

- C#CC1CCN(C=[OH+])C1: O | 214.2

### C#CC1CCN(CC)C1

- C#CC1CC[NH+](CC)C1: N | 231.0

### C#CC1CCN(Cl)C1

- C#CC1CC[NH+](Cl)C1: N | 212.4

### C#CC1CCN(F)C1

- C#CC1CC[NH+](F)C1: N | 206.7

### C#CC1CCN(N(C)C)C1

- C#CC1CC[NH+](N(C)C)C1: N | 230.5
- C#CC1CCN([NH+](C)C)C1: N | 229.6